Tautomers (calculated, gas phase, 298.15 K, ±1.4 kJ/mol)

tautomer A	tautomer B	ΔH (A to B) (kJ/mol)	ΔG (A to B) (kJ/mol)
C=C(O)NCC=O	CC(=O)NC=CO	-87.4	-86.3
CC(O)=NC=CO	CC(=O)NC=CO	-51.5	-50.6
CC(=O)NCC=O	CC(=O)NC=CO	17.1	21.6
C=C(O)NC=CO	CC(=O)NC=CO	-112.0	-113.8
C#CCCNC(O)=CN	C#CCCNC(=O)CN	-109.5	-110.0
C#CCCN=C(O)CN	C#CCCNC(=O)CN	-57.8	-57.2
C#CCCNC(O)C=N	C#CCCNC(=O)CN	-101.0	-103.1